**Bond lengths and angles, calculated (gas phase, atoms numbered as in the SMILES, hydrogens last)**

NC(N)C(=O)OCC(F)(F)F

bond	length (Å)
N1-C2	1.464
C2-N3	1.436
C2-C4	1.518
C4=O5	1.200
C4-O6	1.356
O6-C7	1.418
C7-C8	1.511
C8-F9	1.334
C8-F10	1.334
C8-F11	1.334
N1-H12	1.014
N1-H13	1.013
C2-H14	1.088
N3-H15	1.011
N3-H16	1.012
C7-H17	1.086
C7-H18	1.086

angle	value (degrees)
N1-C2-N3	113.5
N1-C2-C4	109.7
N3-C2-C4	107.7
C2-C4-O5	125.0
C2-C4-O6	110.6
O5-C4-O6	124.2
C4-O6-C7	116.1
O6-C7-C8	109.0
C7-C8-F9	111.6
C7-C8-F10	109.8
C7-C8-F11	111.8
F9-C8-F10	108.2
F9-C8-F11	107.4
F10-C8-F11	107.9

N[C@@H](O)C(=O)OCC(=O)O

bond	length (Å)
N1-C2	1.441
C2-O3	1.405
C2-C4	1.519
C4=O5	1.205
C4-O6	1.336
O6-C7	1.416
C7-C8	1.512
C8=O9	1.197
C8-O10	1.345
N1-H11	1.010
N1-H12	1.012
C2-H13	1.087
O3-H14	0.964
C7-H15	1.088
C7-H16	1.086
O10-H17	0.965

angle	value (degrees)
N1-C2-O3	115.6
N1-C2-C4	106.7
O3-C2-C4	108.8
C2-C4-O5	122.7
C2-C4-O6	112.8
O5-C4-O6	124.5
C4-O6-C7	114.5
O6-C7-C8	110.9
C7-C8-O9	125.7
C7-C8-O10	109.8
O9-C8-O10	124.5

N[C@@H](O)C(=O)OCS

bond	length (Å)
N1-C2	1.440
C2-O3	1.407
C2-C4	1.520
C4=O5	1.208
C4-O6	1.330
O6-C7	1.434
C7-S8	1.795
N1-H9	1.012
N1-H10	1.010
C2-H11	1.087
O3-H12	0.964
C7-H13	1.084
C7-H14	1.085
S8-H15	1.337

angle	value (degrees)
N1-C2-O3	115.8
N1-C2-C4	106.6
O3-C2-C4	108.8
C2-C4-O5	122.2
C2-C4-O6	113.0
O5-C4-O6	124.8
C4-O6-C7	115.0
O6-C7-S8	113.9

N[C@@H](O)C(=O)OCc1ccccc1

bond	length (Å)
N1-C2	1.440
C2-O3	1.408
C2-C4	1.521
C4=O5	1.208
C4-O6	1.327
O6-C7	1.449
C7-C8	1.499
C8:C9	1.393
C9:C10	1.391
C10:C11	1.390
C11:C12	1.392
C12:C13	1.389
C13:C8	1.395
N1-H14	1.011
N1-H15	1.012
C2-H16	1.087
O3-H17	0.965
C7-H18	1.087
C7-H19	1.086
C9-H20	1.081
C10-H21	1.081
C11-H22	1.081
C12-H23	1.081
C13-H24	1.082

angle	value (degrees)
N1-C2-O3	115.7
N1-C2-C4	106.7
O3-C2-C4	108.7
C2-C4-O5	121.8
C2-C4-O6	112.8
O5-C4-O6	125.3
C4-O6-C7	115.5
O6-C7-C8	111.3
C7-C8-C9	120.7
C7-C8-C13	119.9
C9-C8-C13	119.4
C8-C9-C10	120.3
C9-C10-C11	120.1
C10-C11-C12	119.9